Enthalpies of isomers (computed, gas phase, 298.15 K, ±1.1 kJ/mol)

C12H19ClN2OSi:

isomer	relative enthalpy (kJ/mol)
C[Si](C)(C)[C@H]1CN(/C=C/c2cnco2)C[C@H]1Cl	0.0
C[Si](C)(C)[C@H]1CN(/C=C/c2cnco2)C[C@@H]1Cl	1.4
C[Si](C)(C)[C@H]1CN(/C=C\c2cnco2)C[C@H]1Cl	12.2
C[Si](C)(C)[C@H]1CN(/C=C\c2cnco2)C[C@@H]1Cl	12.3

C12H19BF3N3O5:

isomer	relative enthalpy (kJ/mol)
CO[C@]1(C(F)(F)B(O)O)NCC[C@H](F)[C@H]1[C@@H](C)OCc1conn1	0.0
CO[C@]1(C(F)(F)B(O)O)NCC[C@@H](F)[C@H]1[C@H](C)OCc1conn1	5.4
CO[C@]1(C(F)(F)B(O)O)NCC[C@H](F)[C@H]1[C@H](C)OCc1conn1	13.7

C9H14O4S:

isomer	relative enthalpy (kJ/mol)
CS[C@H]1CC[C@@H]2OCC[C@]2(C(=O)O)O1	0.0
CS[C@H]1CC[C@H]2OCC[C@@]2(C(=O)O)O1	1.1
CS[C@H]1CC[C@@H]2OCC[C@@]2(C(=O)O)O1	35.0
CS[C@H]1CC[C@H]2OCC[C@]2(C(=O)O)O1	39.3